## Vibrations (calculated, isolated molecules, harmonic)

### C#C[C@]1(NC(=O)[C@]2(F)O[C@@]2(O)C(=O)Br)C[C@H](/C=N\O)[C@H](O)[C@H]1NN, C12H14BrFN4O6

Harmonic vibrations (cm^-1): 10, 14, 31, 34, 54, 55, 77, 84, 106, 113, 129, 133, 153, 178, 193, 215, 228, 237, 252, 286, 294, 311, 324, 331, 360, 362, 370, 386, 414, 431, 434, 459, 472, 512, 544, 555, 591, 591, 616, 646, 650, 657, 663, 675, 708, 712, 746, 769, 791, 805, 826, 834, 869, 883, 898, 920, 949, 976, 1015, 1030, 1040, 1060, 1068, 1092, 1117, 1126, 1149, 1176, 1183, 1219, 1234, 1244, 1257, 1278, 1300, 1308, 1312, 1333, 1342, 1366, 1371, 1398, 1409, 1418, 1453, 1496, 1510, 1520, 1587, 1669, 1700, 1731, 1853, 2180, 3043, 3061, 3077, 3100, 3164, 3194, 3407, 3460, 3462, 3505, 3513, 3577, 3839, 3842
Zero-point energy: 174.0 kcal/mol
Entropy at 298.15 K (vibrations below 60 cm^-1 counted as 60): 692.3 J/(mol K)
Rotational constants (GHz): 0.301, 0.101, 0.094

### C#C[C@]1(NC(=O)[C@]2(F)O[C@@]2(O)C(=O)Br)C[C@@H](/C=N/O)[C@H](O)[C@H]1NN, C12H14BrFN4O6

Harmonic vibrations (cm^-1): 11, 18, 28, 33, 44, 60, 76, 89, 96, 114, 134, 140, 146, 167, 189, 200, 204, 234, 256, 278, 291, 302, 321, 337, 346, 349, 365, 385, 398, 412, 416, 436, 452, 483, 494, 544, 556, 597, 615, 625, 647, 654, 658, 671, 675, 685, 716, 758, 788, 805, 833, 835, 865, 898, 952, 967, 983, 1005, 1032, 1041, 1068, 1079, 1090, 1095, 1108, 1139, 1169, 1178, 1193, 1224, 1238, 1251, 1264, 1277, 1290, 1306, 1310, 1327, 1338, 1370, 1388, 1406, 1413, 1450, 1453, 1496, 1518, 1531, 1589, 1669, 1695, 1727, 1841, 2180, 3011, 3068, 3074, 3095, 3106, 3146, 3396, 3456, 3462, 3492, 3508, 3578, 3807, 3842
Zero-point energy: 173.6 kcal/mol
Entropy at 298.15 K (vibrations below 60 cm^-1 counted as 60): 698.8 J/(mol K)
Rotational constants (GHz): 0.316, 0.090, 0.083

### O=C(CCl)/N=C/c1cccs1, C7H6ClNOS

Harmonic vibrations (cm^-1): 27, 39, 82, 92, 115, 201, 248, 313, 334, 466, 498, 574, 582, 644, 689, 717, 732, 769, 821, 853, 876, 904, 927, 967, 1009, 1068, 1101, 1153, 1243, 1265, 1284, 1298, 1354, 1411, 1466, 1470, 1565, 1659, 1753, 3073, 3105, 3188, 3213, 3231, 3253
Zero-point energy: 73.8 kcal/mol
Entropy at 298.15 K (vibrations below 60 cm^-1 counted as 60): 436.9 J/(mol K)
Rotational constants (GHz): 1.811, 0.385, 0.354

### FC(F)[C@H]1CC[C@H]1C1CCC1, C9H14F2

Harmonic vibrations (cm^-1): 71, 78, 97, 116, 149, 182, 245, 318, 352, 400, 430, 536, 573, 631, 690, 756, 788, 855, 896, 912, 926, 938, 954, 963, 974, 999, 1022, 1056, 1081, 1096, 1125, 1131, 1176, 1203, 1213, 1224, 1238, 1255, 1257, 1260, 1264, 1275, 1277, 1284, 1290, 1323, 1337, 1388, 1425, 1459, 1483, 1491, 1491, 1510, 1518, 3032, 3044, 3049, 3056, 3057, 3068, 3076, 3082, 3098, 3112, 3119, 3124, 3136, 3137
Zero-point energy: 136.1 kcal/mol
Entropy at 298.15 K (vibrations below 60 cm^-1 counted as 60): 425.7 J/(mol K)
Rotational constants (GHz): 1.788, 0.751, 0.574